## Computed reaction energies (isolated molecules, 298.15 K, ±3 kJ/mol)

reaction	reaction enthalpy (kJ/mol)
O=C(S)CF + methane, C ⇌ CCF + O=CS	22
NCC(=O)Nc1cccc(C(=O)O)c1 + methanol, CO ⇌ COC(=O)c1cccc(NC(=O)CN)c1 + water, O	-21
O=C(CCO)OCO + chlorine, ClCl ⇌ O=C(CC(O)Cl)OCO + hydrogen chloride, Cl	-147